**Proton affinities of C#CCC(N)CC(C)C (computed, isolated molecules, 298.15 K, ±2 kJ/mol)**

ion formed: atom; proton affinity (kJ/mol)
- C#CCC([NH3+])CC(C)C: N; 936.7